Calculated heats of reaction (gas phase, 298.15 K, machine-learned potential, ±0.7 kcal/mol)

reaction	type	ΔH (kcal/mol)	ΔG (kcal/mol)
O=C(CCl)c1cccc(S)c1 + C#N = N#CC(O)(CCl)c1cccc(S)c1	addition of hydrogen cyanide to the carbonyl group	-10.5	0.8
O=C(CCl)c1cccc(S)c1 + CO = COC(O)(CCl)c1cccc(S)c1	addition of methanol to the carbonyl group	-11.5	1.6